**Calculated geometry (isolated molecules, Å, at the energy minimum)**

41
C11H21N5O4
O -5.43 1.20 -0.45
H 2.46 -0.49 0.44
H 3.73 2.89 1.68
H 3.26 1.50 -0.74
C -1.23 -0.77 -1.23
H -1.38 -2.75 -1.48
H 1.14 -0.45 3.89
N -0.19 -2.00 -2.92
C 1.89 0.43 0.60
H 2.08 2.51 0.09
H -0.44 -2.52 -3.75
H 4.70 1.54 1.16
H -3.17 0.01 -2.91
H 0.26 1.12 -0.63
O 1.80 -1.79 2.53
C -2.71 0.73 -2.23
C 3.11 0.98 2.55
N -1.29 0.46 -2.00
H 3.69 0.06 2.67
H -2.20 -0.60 0.74
C 0.06 -0.84 -0.41
H 0.56 -2.50 -2.45
H 0.04 -0.70 2.53
O 0.46 -1.93 0.01
H -0.78 0.32 -2.87
C 1.70 0.61 2.10
C 2.74 1.64 0.21
N -4.73 0.28 -0.85
O -5.14 -0.77 -1.30
H 1.03 1.46 2.26
C -3.25 0.51 -0.82
H -3.11 1.39 -0.20
N -1.35 -1.94 -2.09
H -2.87 1.74 -2.59
N 0.67 0.32 -0.17
H -3.06 -1.61 -0.44
H 3.12 1.50 3.51
C 1.10 -0.60 2.81
C -2.47 -0.70 -0.31
H 1.48 -2.09 1.66
C 3.69 1.84 1.40

Structure: NN[C@]1(C(=O)N[C@H]2CCC[C@@H]2CO)C[C@H]([N+](=O)[O-])CN1